**Bonds broken and formed, computed (gas phase, 298.15 K, bond dissociation enthalpies in kJ/mol, machine-learned potential, ±2 kJ/mol)**

CCNC(=O)C(N)F + C (methane) -> CC(=O)C(N)F + CCN (ethylamine); broken C-N in CCNC(=O)C(N)F 414.8, C-H in C (methane) 438.0; formed C-C in CC(=O)C(N)F 357.7, N-H in CCN (ethylamine) 416.2; ΔH 852.8 - 773.9 = 78.9 kJ/mol

C=CCCOCCCl + OO (hydrogen peroxide) -> OCCl + C=CCCOCO; broken C-C in C=CCCOCCCl 356.4, O-O in OO (hydrogen peroxide) 209.5; formed C-O in OCCl 395.7, C-O in C=CCCOCO 408.7; ΔH 565.9 - 804.4 = -238.5 kJ/mol